Geometry (calculated, gas phase, Å, at the energy minimum)

20
C7H10O2S
C 2.3768 -1.1686 -1.6483
H 3.2207 -1.2818 -0.9841
C -2.6123 2.0461 1.5411
S -1.9878 3.7022 1.2164
C 0.1235 -0.3212 1.2589
H -3.2358 2.1148 2.4255
O -1.1416 0.9663 -0.3322
H 0.3243 -0.3256 -1.5181
H -3.1865 1.6957 0.6897
H 1.5431 -3.1387 -1.0817
C 1.0155 -0.9774 -1.0122
O -1.5988 1.0983 1.8651
H -1.5772 3.4422 -0.0290
H 0.8868 -2.4745 -2.6457
C 1.3789 -2.2741 -1.7072
H 2.5740 -0.6056 -2.5468
C -0.9047 0.6247 0.8034
H 0.1914 -0.4536 2.3281
C 0.9483 -1.0023 0.4484
H 1.6611 -1.6668 0.9289
SMILES: O=C(/C=C\C1CC1)OCS

19
C7H10BN
H 1.1610 1.8708 -0.6226
B -0.0484 1.5636 2.2162
H 1.6434 0.1179 2.6223
N -1.1139 -1.4914 -2.6952
C 0.6763 0.9070 -0.5379
C 1.3151 0.8813 1.9238
H -0.0160 -1.4985 1.7283
H 0.1016 0.8659 -2.6014
H 2.1382 1.5297 1.6399
C -0.5860 -1.5504 -0.3308
C 0.0167 -0.9802 0.7789
C 0.6840 0.2467 0.6956
H -1.3835 -0.8467 -3.4188
H -1.8426 -2.1578 -2.5032
C 0.0764 0.3447 -1.6532
H -0.8763 0.9890 2.8514
C -0.5621 -0.8946 -1.5640
H -0.3062 2.6139 1.7164
H -1.0778 -2.5108 -0.2457
SMILES: BCc1ccc(N)cc1

21
C6H12NOP
P 0.1520 -1.6999 -0.6069
N 0.1308 2.8768 0.4804
H -1.8935 -1.9189 0.7569
H 0.6097 3.1606 -1.5939
H 0.7744 0.7470 -2.0534
H 0.4827 -2.2392 1.7758
H -0.4822 3.6650 0.6308
H 1.0593 3.1589 0.7664
H -1.6779 -3.2620 -0.3808
C 0.1267 2.4498 -0.9151
C 0.8154 1.1006 -1.0226
H -0.9129 2.3439 -1.2262
H 2.0068 -2.2416 0.8631
H 0.8852 -3.5975 0.7074
H -2.2482 -1.6967 -0.9699
H 1.8763 1.2194 -0.7780
C -0.3659 0.2934 1.0419
C -1.5853 -2.1828 -0.2564
C 0.9539 -2.5164 0.8312
O -0.8847 0.2787 2.0850
C 0.1775 0.0608 -0.1357
SMILES: CP(C)C(=C=O)CCN

40
C15H21N3S
H -2.0546 4.0359 -0.4511
C -3.3045 3.4538 1.2374
C -1.3759 -0.2691 -0.9434
H -3.3849 2.6713 -2.2886
H 4.7844 -2.7157 0.0668
C 2.3408 -2.0710 0.9893
C 0.6214 -1.3632 -0.6495
H -1.4765 2.3051 1.5460
C -2.8189 1.8381 -1.8925
N -0.6417 -1.3786 -0.4825
C -2.4899 4.4888 0.4390
H 0.8385 -3.3182 0.0811
H 2.7675 -3.8709 1.8191
H -4.0291 3.9537 1.8816
N -1.9281 1.2731 -2.7068
H 2.9160 -1.1777 0.7243
H 2.9845 -2.0903 -1.7154
C -1.2245 0.2435 -2.2334
C 4.1384 -3.5513 0.3512
H -2.9856 5.4181 0.1704
H 1.8122 -3.3084 -2.1998
H -2.1419 2.8881 3.0897
H 1.6901 -1.8033 1.8214
H 1.1246 -0.4929 -1.0908
H -0.4211 4.5504 1.3548
C -2.0298 3.1086 2.0311
H -2.5053 -0.0864 0.8758
S -4.2874 2.1815 0.4120
H -0.5257 -0.2234 -2.9174
C -2.3353 0.3081 -0.1165
H -1.7171 5.2558 2.3413
H 4.7846 -4.3388 0.7373
N 3.2810 -3.0863 1.4364
C -1.4765 4.4894 1.6070
C 1.4903 -2.4949 -0.2210
H 4.0618 -4.3068 -1.6700
C -3.0589 1.3972 -0.5877
C 3.3676 -4.0318 -0.8741
C 2.4077 -2.9506 -1.3585
H 2.8017 -4.9307 -0.6139
SMILES: C(=N\c1cncc(SC2CCC2)c1)/[C@H]1CCCNC1